Electron affinities of radicals (computed, isolated molecules, 298.15 K, ±0.5 kcal/mol):

radical                   anion                      electron affinity (kcal/mol)
[NH]Nc1cncnn1             [NH-]Nc1cncnn1             29.4
N[N]c1cncnn1              N[N-]c1cncnn1              43.8
[CH2]C(=O)C=CN=[N+]=[N-]  [CH2-]C(=O)C=CN=[N+]=[N-]  51.7